Computed positions (Å) and forces (meV/Å, ±9), distorted molecules. Atoms in the order of the SMILES, hydrogens last

CN(C)C/C=C\S:

Energy above the relaxed shape: 976 meV

18
positions, forces
C 0.784 -1.792 0.774 673 1668 2644
N 0.415 -0.466 0.239 5060 -1033 -1849
C 1.141 -0.364 -1.096 856 3022 1237
C -0.943 -0.312 0.049 -997 3413 2475
C -1.376 1.106 -0.365 -264 -4049 -2021
C -1.034 2.235 0.122 1067 2710 2620
S -0.051 2.388 1.589 92 288 -71
H 1.928 -1.847 0.859 -1769 12 -106
H 0.327 -1.839 1.836 779 -310 -1640
H 0.413 -2.571 0.158 -362 -1028 -537
H 2.282 -0.369 -1.016 -1649 -326 300
H 0.825 -1.027 -1.864 -450 -1125 -397
H 0.901 0.666 -1.473 240 -837 207
H -1.298 -1.000 -0.600 -1690 -2272 -2201
H -1.338 -0.455 1.045 -792 -352 297
H -1.929 1.096 -1.270 -721 190 -659
H -1.416 3.182 -0.214 -36 77 -299
H 0.570 1.203 1.417 -36 -48 1

COC(=N)C[Si](C)(C)C:

Energy above the relaxed shape: 2887 meV

24
positions, forces
C -1.341 -2.887 -1.250 5544 -4307 -4632
O -1.365 -1.607 -1.138 166 7339 4737
C -1.150 -1.131 0.257 -291 -4016 276
N -0.965 -2.135 1.197 -301 5527 -1404
C -1.143 0.386 0.356 2528 -3518 5995
Si 0.623 0.984 0.166 -1149 3022 754
C 0.465 2.898 0.360 -3482 -298 1069
C 1.703 0.383 1.522 -1324 -1238 1329
C 1.084 0.627 -1.536 3731 -570 -1095
H -1.424 -2.998 -2.387 -194 -696 1468
H -0.241 -3.322 -0.994 -2352 611 -343
H -2.021 -3.419 -0.742 -2586 -1868 1899
H -0.833 -1.575 2.138 -318 -1370 -2159
H -1.784 0.831 -0.244 -2975 1934 -2895
H -1.431 0.591 1.506 477 -195 -2534
H 1.344 3.409 0.152 1841 926 -206
H -0.304 3.327 -0.379 925 -715 970
H 0.077 3.235 1.428 863 -790 -2050
H 2.714 0.644 1.361 1116 625 76
H 1.689 -0.709 1.405 25 -56 372
H 1.351 0.621 2.599 590 -203 -1904
H 1.197 -0.468 -1.688 -99 627 -164
H 2.097 1.114 -1.845 -1079 -1027 1046
H 0.550 1.054 -2.336 -1657 255 -605

C=C[C@H](CF)O/C=C/[SiH3]:

Energy above the relaxed shape: 3582 meV

20
positions, forces
C -1.090 -2.260 -0.263 4314 2245 1641
C 0.306 -1.853 0.036 -2340 -5110 -987
C 0.636 -0.775 0.966 269 6625 -4317
C 1.159 -1.110 2.223 5866 -2428 1882
F 2.006 -0.141 2.865 -1377 -382 -1005
O -0.456 0.251 1.185 691 293 -2114
C -0.593 1.221 0.092 -2495 -1715 6382
C -0.165 1.236 -1.088 4359 -3558 -5020
Si -0.697 2.584 -2.200 1403 -3146 -3400
H -1.753 -1.439 0.192 365 -1814 -1145
H -1.382 -3.215 -0.798 401 1672 728
H 1.294 -2.600 -0.115 -2956 1993 -29
H 1.449 -0.026 0.436 -1303 -2091 1054
H 1.958 -2.008 2.087 -2238 1675 302
H 0.410 -1.356 2.878 -1634 -695 1865
H -1.332 1.953 0.357 -164 134 901
H 0.589 0.286 -1.393 -2061 2834 404
H -1.259 2.047 -3.582 439 334 1362
H 0.464 3.282 -2.593 943 1070 -219
H -1.687 3.266 -1.629 -2484 2065 1713

O=C(CS)SCCO:

Energy above the relaxed shape: 290 meV

16
positions, forces
O -0.207 -0.572 -1.606 52 235 -1203
C -0.326 -1.134 -0.561 1069 1142 1398
C -1.411 -2.064 -0.230 -512 -2146 369
S -2.961 -1.232 0.099 -249 386 12
S 0.735 -0.761 0.847 105 -359 62
C 1.802 0.550 0.167 -2733 467 -97
C 1.024 1.878 0.166 -425 103 1299
O 0.706 2.316 1.538 1741 766 -2184
H -1.203 -2.673 0.683 -2 541 -709
H -1.552 -2.758 -1.076 126 241 330
H -3.007 -0.630 -1.094 -108 47 1
H 2.671 0.606 0.750 1110 4 786
H 1.991 0.277 -0.837 484 -332 -1065
H 1.685 2.645 -0.221 -118 202 -151
H 0.085 1.813 -0.440 898 -11 424
H 0.058 1.733 1.848 -1436 -1287 729

COCC/C(=N/O)C1CCC1:

Energy above the relaxed shape: 10123 meV

26
positions, forces
C 1.942 -1.341 -1.907 -537 -6823 -4430
O 1.364 -0.999 -0.847 -2854 3662 8342
C 2.028 0.162 -0.191 4806 -5203 -255
C 1.473 0.434 1.105 -1162 10134 -1835
C -0.065 1.358 0.661 2437 -16946 4627
N -0.011 2.474 0.439 20556 674 6182
O -0.898 2.973 0.047 -21273 15603 -8972
C -1.309 0.457 0.670 859 920 4917
C -1.937 -0.037 -0.518 2765 -1136 -3318
C -2.451 -1.295 0.069 -2229 2491 3192
C -1.397 -1.076 1.169 3349 -529 1369
H 2.907 -1.751 -1.868 1910 -501 612
H 1.935 -0.538 -2.477 288 3256 -4245
H 1.282 -2.285 -2.313 1473 2334 134
H 3.188 -0.358 0.057 -2563 1311 -646
H 2.345 0.936 -0.868 -898 617 -377
H 2.242 1.492 1.601 -2308 -3279 -1432
H 1.478 -0.286 1.785 -550 -3099 2685
H -0.887 4.026 0.060 407 -2992 -167
H -2.074 1.134 1.382 1392 -1898 -1771
H -2.383 0.806 -0.814 -3273 2185 -2717
H -1.126 -0.319 -1.240 -613 465 370
H -2.363 -2.170 -0.466 -266 -1777 -1137
H -3.458 -1.050 0.510 629 -989 -586
H -0.437 -1.801 0.888 -2118 2282 857
H -1.568 -1.090 2.290 -225 -760 -1396

CCC/C=C/C(=O)O:

Energy above the relaxed shape: 4555 meV

18
positions, forces
C 1.602 2.299 -0.791 3162 11685 -5107
C 1.275 1.292 -0.032 -4357 -6730 6807
C 0.320 0.354 -0.743 519 -2130 -3863
C 0.025 -0.863 0.027 -14106 6618 -357
C -1.401 -1.194 0.466 6722 4464 -3975
C -1.621 -2.344 1.223 -8264 4882 -2495
O -0.840 -3.060 1.554 6582 -6987 3651
O -3.014 -2.454 1.433 967 -2926 2374
H 0.807 2.950 -1.295 80 -866 1423
H 2.312 3.164 -0.311 -1489 -2174 -910
H 2.052 2.067 -1.722 1256 -883 -725
H 2.099 0.725 0.372 536 -326 -183
H 0.701 1.534 0.955 850 141 -1547
H 0.793 -0.108 -1.818 -475 1283 2657
H -0.579 0.819 -1.227 535 17 1212
H 0.607 -1.519 0.186 8347 -8267 2380
H -2.084 -0.499 0.013 -793 -153 600
H -3.078 -3.279 2.077 -73 2353 -1942